**Proton affinities (computed, gas phase, 298.15 K, ±0.02 eV)**

N#Cc1cc(CN)no1

| ion formed | atom | proton affinity (eV) |
| --- | --- | --- |
| N#Cc1cc(C[NH3+])no1 | N | 9.046 |
| N#Cc1cc(CN)[nH+]o1 | N | 8.743 |
| [NH+]#Cc1cc(CN)no1 | N | 7.941 |

N#Cc1cc(CN)on1

| ion formed | atom | proton affinity (eV) |
| --- | --- | --- |
| N#Cc1cc(C[NH3+])on1 | N | 8.798 |
| N#Cc1cc(CN)o[nH+]1 | N | 8.497 |
| [NH+]#Cc1cc(CN)on1 | N | 8.074 |